## Isomers of C17H19N5OS (calculated, gas phase, 298.15 K, from a machine-learned potential, ±0.3 kcal/mol)

| isomer | enthalpy above the lowest of these (kcal/mol) |
| --- | --- |
| O/N=C/[C@H]1CCCc2ccc(/N=N/[C@H]3CCc4nnsc4C3)cc21 | 0.3 |
| O/N=C/[C@H]1CCCc2ccc(/N=N/[C@@H]3CCc4nnsc4C3)cc21 | 0.0 |